## Conformers of O=C1O[C@H](Br)C[C@@H]1c1ccccc1, calculated (isolated molecules, atoms numbered as in the SMILES, hydrogens last, from a machine-learned potential, ±0.4 kJ/mol)

conformer	shape	relative energy (kJ/mol)
1	C6-C7-C8-C9 -111°	0.0
2	C6-C7-C8-C9 -73°	2.2